**Calculated bond dissociation enthalpies of CCOC(=O)c1ccccc1 (gas phase, 298.15 K, ±0.02 eV)**

bond: radicals formed; bond dissociation enthalpy (eV)
C-O: [CH2]C + [O]C(=O)c1ccccc1; 3.883
C-C: [CH3] + [CH2]OC(=O)c1ccccc1; 3.908
C-H: C[CH]OC(=O)c1ccccc1 + [H]; 4.233
C-O: CC[O] + O=[C]c1ccccc1; 4.360
C-H: [CH2]COC(=O)c1ccccc1 + [H]; 4.466
C-C: CCO[C]=O + [c]1ccccc1; 4.654
C-H: CCOC(=O)c1cc[c]cc1 + [H]; 4.890
C-H: CCOC(=O)c1c[c]ccc1 + [H]; 4.895
C-H: CCOC(=O)c1[c]cccc1 + [H]; 4.928